Isomers, computed (isolated molecules, 298.15 K, from a machine-learned potential, ±0.2 kcal/mol)

C7H15NO3S

| isomer | relative enthalpy (kcal/mol) |
| --- | --- |
| CN(C)[C@H]1CO[C@H](S(C)(=O)=O)C1 | 0.0 |
| CN(C)[C@H]1CO[C@@H](S(C)(=O)=O)C1 | 0.4 |

C9H16F3NO3S

| isomer | relative enthalpy (kcal/mol) |
| --- | --- |
| CN(CCCOC(F)(F)F)[C@H]1C[C@@H]1S(C)(=O)=O | 0.0 |
| CN(CCCOC(F)(F)F)[C@H]1C[C@H]1S(C)(=O)=O | 4.7 |